# Tautomeric equilibria (computed, isolated molecules, 298.15 K, ±0.014 to 0.04 eV)

tautomer A: tautomer B, ΔH (A to B) (eV), ΔG (A to B) (eV), B at equilibrium (%)
CS(=O)C=C=CO: CS(=O)C=CC=O, -1.053, -1.027, >99
Oc1nc(F)c[nH]1: O=c1[nH]cc(F)[nH]1, -0.163, -0.189, >99
Oc1nc(F)c[nH]1: Oc1ncc(F)[nH]1, 0.203, 0.198, <1
CCC(C)(Oc1cc(S(C)(=O)=O)cc2snnc12)C(=O)OC(C)=O: C=C(O)OC(=O)C(C)(CC)Oc1cc(S(C)(=O)=O)cc2snnc12, 0.825, 0.862, <1
CC(=O)CC(O)C(O)c1ccc(N)cc1: C=C(O)CC(O)C(O)c1ccc(N)cc1, 0.455, 0.498, <1
CC(=O)CC(O)C(O)c1ccc(N)cc1: CC(O)=CC(O)C(O)c1ccc(N)cc1, 0.431, 0.472, <1
CCC(C)(C)OC(C)=O: C=C(O)OC(C)(C)CC, 1.207, 1.235, <1
CCc1ccc2c(OC(C)=O)c[nH]c2c1: C=C(O)Oc1c[nH]c2cc(CC)ccc12, 1.189, 1.204, <1
CC(=O)OC1CC(=O)NC1=O: C=C(O)OC1CC(=O)N=C1O, 1.864, 1.868, <1
CC(=O)OC1CC(=O)NC1=O: CC(=O)OC1=C(O)NC(=O)C1, 0.971, 0.944, <1
CC(=O)OC1CC(=O)NC1=O: CC(=O)OC1CC(=O)N=C1O, 0.697, 0.702, <1
CC(=O)OC1CC(=O)NC1=O: CC(=O)OC1C=C(O)NC1=O, 1.048, 1.041, <1
CC(=O)OC(C#N)CN(C)C: C=C(O)OC(C#N)CN(C)C, 1.100, 1.144, <1